## Calculated conformers (isolated molecules, atoms numbered as in the SMILES, hydrogens last, machine-learned potential, ±0.4 kJ/mol)

### CCC(C)(C)C(C)=O

{"conformer": "1", "shape": "C1-C2-C3-C4 173°; C2-C3-C6-C7 64°", "delta_e_kj_per_mol": 0.0}
{"conformer": "2", "shape": "C1-C2-C3-C4 58°; C2-C3-C6-C7 159°", "delta_e_kj_per_mol": 0.8}
{"conformer": "3", "shape": "C1-C2-C3-C4 -62°; C2-C3-C6-C7 -118°", "delta_e_kj_per_mol": 3.3}
{"conformer": "4", "shape": "C1-C2-C3-C4 -61°; C2-C3-C6-C7 -78°", "delta_e_kj_per_mol": 3.7}
{"conformer": "5", "shape": "C1-C2-C3-C4 63°; C2-C3-C6-C7 163°", "delta_e_kj_per_mol": 5.1}

### CCC(C)(C)C(F)F

{"conformer": "1", "shape": "C1-C2-C3-C4 62°; C2-C3-C6-F7 59°", "delta_e_kj_per_mol": 0.0}
{"conformer": "2", "shape": "C1-C2-C3-C4 177°; C2-C3-C6-F7 70°", "delta_e_kj_per_mol": 3.2}

### CCC(C)(C)C1CC1

{"conformer": "1", "shape": "C1-C2-C3-C4 -180°; C2-C3-C6-C7 -94°", "delta_e_kj_per_mol": 0.0}
{"conformer": "2", "shape": "C1-C2-C3-C4 -61°; C2-C3-C6-C7 -84°", "delta_e_kj_per_mol": 1.2}
{"conformer": "3", "shape": "C1-C2-C3-C4 59°; C2-C3-C6-C7 -39°", "delta_e_kj_per_mol": 3.5}
{"conformer": "4", "shape": "C1-C2-C3-C4 -159°; C2-C3-C6-C7 57°", "delta_e_kj_per_mol": 8.4}

### CCC(C)(C)C1CCC1

{"conformer": "1", "shape": "C1-C2-C3-C4 63°; C2-C3-C6-C7 -60°", "delta_e_kj_per_mol": 0.0}
{"conformer": "2", "shape": "C1-C2-C3-C4 -61°; C2-C3-C6-C7 -67°", "delta_e_kj_per_mol": 0.4}
{"conformer": "3", "shape": "C1-C2-C3-C4 -61°; C2-C3-C6-C7 55°", "delta_e_kj_per_mol": 2.3}
{"conformer": "4", "shape": "C1-C2-C3-C4 -61°; C2-C3-C6-C7 67°", "delta_e_kj_per_mol": 4.8}
{"conformer": "5", "shape": "C1-C2-C3-C4 179°; C2-C3-C6-C7 38°", "delta_e_kj_per_mol": 8.4}

### CCC(C)(C)CC

{"conformer": "1", "shape": "C1-C2-C3-C4 -64°; C2-C3-C6-C7 57°", "delta_e_kj_per_mol": 0.0}
{"conformer": "2", "shape": "C1-C2-C3-C4 -56°; C2-C3-C6-C7 -61°", "delta_e_kj_per_mol": 2.4}
{"conformer": "3", "shape": "C1-C2-C3-C4 -61°; C2-C3-C6-C7 180°", "delta_e_kj_per_mol": 2.5}
{"conformer": "4", "shape": "C1-C2-C3-C4 37°; C2-C3-C6-C7 58°", "delta_e_kj_per_mol": 10.3}

### CCC(C)(C)CC#N

{"conformer": "1", "shape": "C1-C2-C3-C4 -62°; C2-C3-C6-C7 56°", "delta_e_kj_per_mol": 0.0}
{"conformer": "2", "shape": "C1-C2-C3-C4 61°; C2-C3-C6-C7 180°", "delta_e_kj_per_mol": 1.1}
{"conformer": "3", "shape": "C1-C2-C3-C4 -62°; C2-C3-C6-C7 61°", "delta_e_kj_per_mol": 1.4}
{"conformer": "4", "shape": "C1-C2-C3-C4 -59°; C2-C3-C6-C7 177°", "delta_e_kj_per_mol": 1.7}
{"conformer": "5", "shape": "C1-C2-C3-C4 -62°; C2-C3-C6-C7 -76°", "delta_e_kj_per_mol": 6.4}